# Acidities of CCN(N)c1cnco1 (calculated, isolated molecules, 298.15 K, ±2 kJ/mol)

ion formed: atom, deprotonation enthalpy (kJ/mol)
CCN([NH-])c1cnco1: N, 1572.5